Vibrations (calculated, isolated molecules, harmonic)

C=CC(=O)OCC(=C)C, C7H10O2:

Frequencies (harmonic, cm-1): 43, 52, 97, 117, 176, 203, 237, 299, 384, 409, 466, 524, 558, 678, 728, 826, 844, 929, 931, 978, 990, 999, 1013, 1032, 1063, 1083, 1089, 1232, 1263, 1322, 1333, 1399, 1420, 1446, 1460, 1486, 1502, 1509, 1683, 1713, 1782, 3035, 3054, 3102, 3117, 3135, 3147, 3159, 3208, 3237, 3260
Zero-point energy: 411.2 kJ/mol
Entropy at 298.15 K (vibrations below 60 cm^-1 counted as 60): 414.4 J/(mol K)
Rotational constants (GHz): 4.278, 0.748, 0.694

C=CC(=O)OCC(=O)O, C5H6O4:

Frequencies (harmonic, cm-1): 48, 58, 96, 120, 229, 291, 346, 386, 499, 519, 539, 633, 658, 699, 822, 861, 888, 992, 1011, 1050, 1088, 1102, 1164, 1228, 1305, 1324, 1340, 1437, 1448, 1469, 1685, 1795, 1848, 3091, 3151, 3160, 3212, 3261, 3778
Zero-point energy: 290.9 kJ/mol
Entropy at 298.15 K (vibrations below 60 cm^-1 counted as 60): 395.7 J/(mol K)
Rotational constants (GHz): 4.326, 0.886, 0.864

C=CC(=O)OCC(C)(C)C, C8H14O2:

Frequencies (harmonic, cm-1): 39, 54, 104, 107, 190, 229, 230, 258, 266, 276, 325, 336, 391, 410, 461, 523, 547, 674, 771, 826, 916, 939, 954, 958, 958, 965, 989, 1013, 1037, 1066, 1083, 1087, 1237, 1242, 1261, 1311, 1326, 1330, 1400, 1403, 1406, 1433, 1449, 1486, 1493, 1495, 1502, 1513, 1517, 1529, 1684, 1782, 3028, 3030, 3034, 3049, 3098, 3102, 3105, 3107, 3111, 3121, 3124, 3160, 3206, 3261
Zero-point energy: 546.2 kJ/mol
Entropy at 298.15 K (vibrations below 60 cm^-1 counted as 60): 443.2 J/(mol K)
Rotational constants (GHz): 3.061, 0.626, 0.588

C=CC(=O)OCC(C)=O, C6H8O3:

Frequencies (harmonic, cm-1): 47, 57, 96, 116, 120, 229, 285, 339, 371, 456, 490, 520, 632, 684, 817, 825, 848, 912, 978, 990, 1011, 1082, 1094, 1109, 1196, 1241, 1305, 1331, 1389, 1408, 1445, 1465, 1476, 1487, 1685, 1786, 1805, 3044, 3066, 3116, 3123, 3161, 3166, 3213, 3261
Zero-point energy: 348.6 kJ/mol
Entropy at 298.15 K (vibrations below 60 cm^-1 counted as 60): 410.3 J/(mol K)
Rotational constants (GHz): 4.109, 0.892, 0.874

C=CC(=O)OCC(N)=O, C5H7NO3:

Frequencies (harmonic, cm-1): 31, 49, 100, 118, 187, 260, 261, 299, 383, 514, 527, 542, 563, 669, 681, 822, 870, 948, 995, 1010, 1027, 1054, 1086, 1106, 1223, 1260, 1327, 1367, 1418, 1447, 1490, 1617, 1684, 1778, 1797, 3088, 3140, 3161, 3208, 3262, 3614, 3757
Zero-point energy: 321.4 kJ/mol
Entropy at 298.15 K (vibrations below 60 cm^-1 counted as 60): 407.4 J/(mol K)
Rotational constants (GHz): 4.970, 0.758, 0.661

C=CC(=O)OCCC(C)=O, C7H10O3:

Frequencies (harmonic, cm-1): 33, 51, 55, 96, 115, 124, 192, 232, 297, 359, 417, 475, 503, 533, 604, 672, 757, 828, 859, 872, 953, 955, 991, 1013, 1043, 1082, 1105, 1131, 1194, 1231, 1260, 1327, 1337, 1350, 1399, 1428, 1450, 1467, 1477, 1486, 1500, 1683, 1772, 1780, 3042, 3047, 3093, 3103, 3116, 3160, 3166, 3168, 3209, 3261
Zero-point energy: 423.8 kJ/mol
Entropy at 298.15 K (vibrations below 60 cm^-1 counted as 60): 443.5 J/(mol K)
Rotational constants (GHz): 3.932, 0.533, 0.509